# Calculated conformers (gas phase, atoms numbered as in the SMILES, hydrogens last, ±0.4 kJ/mol)

## CC[C@H]1N[C@](C)(/C=N/O)CC[C@H]1OC

| conformer | shape | relative energy (kJ/mol) |
| --- | --- | --- |
| 1 | C1-C2-C3-N4 66°; N4-C5-C7-N8 -138°; C7-N8-O9-H26 179°; C11-C12-O13-C14 -73°; C2 on C3 equatorial; C6 on C5 equatorial; C7 on C5 axial; O13 on C12 axial | 0.00 |
| 2 | C1-C2-C3-N4 178°; N4-C5-C7-N8 -138°; C7-N8-O9-H26 -179°; C11-C12-O13-C14 -67°; C2 on C3 equatorial; C6 on C5 equatorial; C7 on C5 axial; O13 on C12 axial | 0.09 |
| 3 | C1-C2-C3-N4 -48°; N4-C5-C7-N8 -138°; C7-N8-O9-H26 179°; C11-C12-O13-C14 -72°; C2 on C3 equatorial; C6 on C5 equatorial; C7 on C5 axial; O13 on C12 axial | 8.54 |
| 4 | C1-C2-C3-N4 -179°; N4-C5-C7-N8 16°; C7-N8-O9-H26 179°; C11-C12-O13-C14 -77°; C2 on C3 equatorial; C6 on C5 equatorial; C7 on C5 axial; O13 on C12 axial | 8.63 |

## COCCC(=O)C[C@H](O)[N+](=O)[O-]

| conformer | shape | relative energy (kJ/mol) |
| --- | --- | --- |
| 1 | C1-O2-C3-C4 158°; O2-C3-C4-C5 -69°; C3-C4-C5-O6 -53°; C4-C5-C7-C8 -85°; C5-C7-C8-O9 59°; hydrogen bond O9-H···O2 1.75 Å | 0.00 |
| 2 | C1-O2-C3-C4 176°; O2-C3-C4-C5 -66°; C3-C4-C5-O6 -103°; C4-C5-C7-C8 -133°; C5-C7-C8-O9 -165° | 6.57 |
| 3 | C1-O2-C3-C4 -179°; O2-C3-C4-C5 -179°; C3-C4-C5-O6 -6°; C4-C5-C7-C8 160°; C5-C7-C8-O9 56°; hydrogen bond O9-H···O6 1.97 Å | 7.09 |
| 4 | C1-O2-C3-C4 179°; O2-C3-C4-C5 178°; C3-C4-C5-O6 2°; C4-C5-C7-C8 -144°; C5-C7-C8-O9 -166° | 9.51 |
| 5 | C1-O2-C3-C4 180°; O2-C3-C4-C5 60°; C3-C4-C5-O6 88°; C4-C5-C7-C8 -140°; C5-C7-C8-O9 -167° | 9.73 |

## COC(=O)/C=C/C(F)(F)F

| conformer | shape | relative energy (kJ/mol) |
| --- | --- | --- |
| 1 | C1-O2-C3-O4 0°; O2-C3-C5-C6 180°; C5-C6-C7-F8 -121° | 0.00 |
| 2 | C1-O2-C3-O4 0°; O2-C3-C5-C6 0°; C5-C6-C7-F8 1° | 2.57 |

## COC(=O)/C=C\C(F)(F)F

| conformer | shape | relative energy (kJ/mol) |
| --- | --- | --- |
| 1 | C1-O2-C3-O4 0°; O2-C3-C5-C6 179°; C5-C6-C7-F8 -61° | 0.00 |
| 2 | C1-O2-C3-O4 -3°; O2-C3-C5-C6 -32°; C5-C6-C7-F8 -45° | 0.57 |
| 3 | C1-O2-C3-O4 -4°; O2-C3-C5-C6 -36°; C5-C6-C7-F8 -161° | 4.63 |
| 4 | C1-O2-C3-O4 -179°; O2-C3-C5-C6 -88°; C5-C6-C7-F8 -1° | 29.41 |

## C[C@]1(OC(F)(F)F)C[C@H]2[C@@H](CCO)OCC[C@@H]2N1

| conformer | shape | relative energy (kJ/mol) |
| --- | --- | --- |
| 1 | C1-C2-O3-C4 -167°; C2-O3-C4-F5 -158°; C9-C10-C11-C12 164°; C10-C11-C12-O13 48°; C11-C12-O13-H30 -74°; C8 on C9 equatorial; C11 on C10 axial; N18 on C17 equatorial | 0.00 |
| 2 | C1-C2-O3-C4 88°; C2-O3-C4-F5 79°; C9-C10-C11-C12 -176°; C10-C11-C12-O13 64°; C11-C12-O13-H30 70°; C8 on C9 equatorial; C11 on C10 axial; N18 on C17 equatorial | 1.68 |
| 3 | C1-C2-O3-C4 151°; C2-O3-C4-F5 -79°; C9-C10-C11-C12 177°; C10-C11-C12-O13 -179°; C11-C12-O13-H30 -61°; C8 on C9 equatorial; C11 on C10 axial; N18 on C17 equatorial | 2.80 |
| 4 | C1-C2-O3-C4 -50°; C2-O3-C4-F5 -41°; C9-C10-C11-C12 175°; C10-C11-C12-O13 176°; C11-C12-O13-H30 177°; C8 on C9 equatorial; C11 on C10 axial; N18 on C17 equatorial | 6.41 |
| 5 | C1-C2-O3-C4 -50°; C2-O3-C4-F5 -42°; C9-C10-C11-C12 176°; C10-C11-C12-O13 180°; C11-C12-O13-H30 -62°; C8 on C9 equatorial; C11 on C10 axial; N18 on C17 equatorial | 7.50 |

## C[C@]1(OC(F)(F)F)C[C@H]2[C@@H](CCO[C@H]2CCO)N1

| conformer | shape | relative energy (kJ/mol) |
| --- | --- | --- |
| 1 | C1-C2-O3-C4 50°; C2-O3-C4-F5 40°; O13-C14-C15-C16 -57°; C14-C15-C16-O17 69°; C15-C16-O17-H35 -55°; C8 on C9 equatorial; N18 on C10 equatorial; C15 on C14 axial; hydrogen bond O17-H···O13 2.03 Å | 0.00 |
| 2 | C1-C2-O3-C4 161°; C2-O3-C4-F5 165°; O13-C14-C15-C16 -62°; C14-C15-C16-O17 -64°; C15-C16-O17-H35 -70°; C8 on C9 equatorial; N18 on C10 equatorial; C15 on C14 axial | 14.08 |
| 3 | C1-C2-O3-C4 161°; C2-O3-C4-F5 164°; O13-C14-C15-C16 60°; C14-C15-C16-O17 -65°; C15-C16-O17-H35 34°; hydrogen bond O17-H···O13 1.92 Å | 18.09 |
| 4 | C1-C2-O3-C4 51°; C2-O3-C4-F5 39°; O13-C14-C15-C16 -142°; C14-C15-C16-O17 180°; C15-C16-O17-H35 63°; C8 on C9 equatorial; N18 on C10 equatorial; C15 on C14 axial | 18.68 |
| 5 | C1-C2-O3-C4 50°; C2-O3-C4-F5 -81°; O13-C14-C15-C16 -56°; C14-C15-C16-O17 -174°; C15-C16-O17-H35 -173° | 20.83 |